Calculated electron affinities of radicals (isolated molecules, 298.15 K, ±0.02 eV)

radical: anion | electron affinity (eV)
- CSc1ccc(C[NH])nc1: CSc1ccc(C[NH-])nc1 | 1.195
- O=C1NC(=O)C(C2CCC2)[C]1F: O=C1NC(=O)C(C2CCC2)[C-]1F | 2.155
- O=C1NC(=O)C(F)[C]1C1CCC1: O=C1NC(=O)C(F)[C-]1C1CCC1 | 2.585
- O=C1[N]C(=O)C(C2CCC2)C1F: O=C1[N-]C(=O)C(C2CCC2)C1F | 4.349